**Bond dissociation enthalpy by substituent (calculated, gas phase, 298.15 K, ±2 kJ/mol)**

substituent: molecule | product | bond dissociation enthalpy (kJ/mol)
methyl: CCC(=O)C(=O)CCC(C)=O | CC[C]=O + CC(=O)CC[C]=O | 314.1
trimethylsilyl: CC(=O)CCC(=O)C(=O)C[Si](C)(C)C | CC(=O)CC[C]=O + C[Si](C)(C)C[C]=O | 319.3
4-pyridyl: CC(=O)CCC(=O)C(=O)Cc1ccncc1 | CC(=O)CC[C]=O + O=[C]Cc1ccncc1 | 317.0
fluoro: CC(=O)CCC(=O)C(=O)CF | CC(=O)CC[C]=O + O=[C]CF | 312.9
hydroxymethyl: CC(=O)CCC(=O)C(=O)CCO | CC(=O)CC[C]=O + O=[C]CCO | 317.3
H: CC(=O)CCC(=O)C(C)=O | CC(=O)CC[C]=O + C[C]=O | 313.3
acetyl: CC(=O)CCC(=O)C(=O)CC(C)=O | CC(=O)CC[C]=O + CC(=O)C[C]=O | 315.6